## Geometry (computed, isolated molecules, Å, at the energy minimum)

### CC(=O)Oc1cccc2ccc(N(C)C)cc12, C14H15NO2

32
C14H15NO2
C 2.7711 0.0684 0.2165
H -4.2423 -1.6691 1.4196
C 1.0403 2.3960 -2.8910
H -1.4977 1.4308 -2.3137
C -0.8064 0.8658 -2.9547
H 1.7505 -2.2008 4.0965
C 0.5152 -0.6587 0.7333
C 0.0565 -1.8503 2.8078
H -4.5914 0.0803 1.5034
H 0.5141 3.1518 -2.2941
C -2.5311 -0.4098 1.6037
H 0.8596 2.5981 -3.9445
C 2.3098 -1.1435 2.3295
H 3.3561 -1.0743 2.5954
H 2.1043 2.4962 -2.7071
H 3.8200 0.1203 0.4775
N 0.5803 1.0496 -2.5857
H -0.9704 -0.1665 -0.7366
H -0.9372 1.2049 -3.9800
C 2.3354 0.6021 -0.9613
H -3.9288 -0.6493 0.0241
H -1.0684 -0.1888 -2.9059
O -2.1657 0.5621 2.2007
C 0.0760 -0.0932 -0.4887
C -3.9216 -0.6769 1.1127
C 1.4179 -1.7692 3.1635
H -0.6602 -2.3359 3.4541
C 0.9620 0.5343 -1.3388
C -0.3674 -1.3060 1.6285
O -1.7076 -1.4411 1.2625
C 1.8781 -0.5797 1.1080
H 3.0489 1.0523 -1.6354

Rotational constants (GHz): 0.611, 0.403, 0.261

### CC(=O)Oc1cccc2ccc(S(C)(=O)=O)cc12, C13H12O4S

30
C13H12O4S
C 0.0654 -0.7118 0.0153
H -3.1085 0.8777 3.4242
H 2.7622 3.5007 1.7709
H 3.4052 0.3031 -1.6872
S -0.3644 -2.7948 -1.6530
C 2.6982 1.9189 0.3474
C -2.0376 1.1063 1.5950
H -3.1599 -0.5183 2.3580
H -0.6681 -1.6605 -3.6970
C 0.7704 0.4177 0.4889
H -4.1175 0.9229 1.9509
C 2.2149 2.6445 1.4042
O 0.5529 -3.7196 -2.2509
H -1.9847 -1.3230 -2.5251
C -3.1894 0.5701 2.3849
H -0.8505 -1.0336 0.4891
H 3.6283 2.1946 -0.1302
O -1.2640 -3.2188 -0.6204
C 2.4696 0.0204 -1.2235
C 0.3041 1.2032 1.5709
H -1.9138 -2.8993 -3.3702
O -2.0955 1.6853 0.5485
O -0.8593 0.8231 2.2294
H 0.6092 2.8552 2.8573
C 1.7738 -1.0668 -1.6797
C -1.3328 -2.0820 -2.9481
C 0.5612 -1.4205 -1.0467
C 0.9991 2.2859 2.0263
C 1.9884 0.7922 -0.1349
H 2.1430 -1.6729 -2.4944

Rotational constants (GHz): 0.563, 0.301, 0.214